Computed electron affinities of radicals (gas phase, 298.15 K, machine-learned potential, ±0.5 kcal/mol):

radical,anion,electron affinity (kcal/mol)
[NH]C(C=O)C(=O)OCO,[NH-]C(C=O)C(=O)OCO,43.2
N[C](C=O)C(=O)OCO,N[C-](C=O)C(=O)OCO,50.2
[NH]C(C=O)C(=O)OCS,[NH-]C(C=O)C(=O)OCS,46.2
N[C](C=O)C(=O)OCS,N[C-](C=O)C(=O)OCS,49.3
NC(C=O)C(=O)OC[S],NC(C=O)C(=O)OC[S-],64.5
[NH]C(CO)C(=O)OCF,[NH-]C(CO)C(=O)OCF,44.9
N[C](CO)C(=O)OCF,N[C-](CO)C(=O)OCF,37.0
NC(C[O])C(=O)OCF,NC(C[O-])C(=O)OCF,57.8
[NH]C(CO)C(=O)OCO,[NH-]C(CO)C(=O)OCO,41.9
N[C](CO)C(=O)OCO,N[C-](CO)C(=O)OCO,39.3
NC(C[O])C(=O)OCO,NC(C[O-])C(=O)OCO,59.1
N[C](Cl)C(=O)OCF,N[C-](Cl)C(=O)OCF,38.6
N[C](F)C(=O)OCBr,N[C-](F)C(=O)OCBr,39.2
N[C](F)C(=O)OCC=O,N[C-](F)C(=O)OCC=O,35.8
NC(F)C(=O)O[CH]C=O,NC(F)C(=O)O[CH-]C=O,51.9
N[C](F)C(=O)OCCO,N[C-](F)C(=O)OCCO,36.6
NC(F)C(=O)OCC[O],NC(F)C(=O)OCC[O-],52.1
N[C](F)C(=O)OCS,N[C-](F)C(=O)OCS,33.9
NC(F)C(=O)OC[S],NC(F)C(=O)OC[S-],60.0
[NH]C(N)C(=O)OCCO,[NH-]C(N)C(=O)OCCO,51.0
N[C](N)C(=O)OCCO,N[C-](N)C(=O)OCCO,26.9
NC(N)C(=O)OCC[O],NC(N)C(=O)OCC[O-],51.6
[NH]C(N)C(=O)OCF,[NH-]C(N)C(=O)OCF,40.0
N[C](N)C(=O)OCF,N[C-](N)C(=O)OCF,24.0
[NH]C(O)C(=O)OCBr,[NH-]C(O)C(=O)OCBr,47.2
N[C](O)C(=O)OCBr,N[C-](O)C(=O)OCBr,33.4
NC([O])C(=O)OCBr,NC([O-])C(=O)OCBr,65.8